**Conformers of C[C@H](C=O)c1cccnc1 (calculated, isolated molecules, atoms numbered as in the SMILES, hydrogens last, machine-learned potential, ±0.1 kcal/mol)**

{"conformer": "1", "shape": "C1-C2-C3-O4 -6°; C1-C2-C5-C6 64°", "energy_above_the_lowest_kcal_per_mol": 0.00}
{"conformer": "2", "shape": "C1-C2-C3-O4 0°; C1-C2-C5-C6 -114°", "energy_above_the_lowest_kcal_per_mol": 0.61}
{"conformer": "3", "shape": "C1-C2-C3-O4 123°; C1-C2-C5-C6 -158°", "energy_above_the_lowest_kcal_per_mol": 1.23}
{"conformer": "4", "shape": "C1-C2-C3-O4 -118°; C1-C2-C5-C6 65°", "energy_above_the_lowest_kcal_per_mol": 1.23}
{"conformer": "5", "shape": "C1-C2-C3-O4 -122°; C1-C2-C5-C6 -113°", "energy_above_the_lowest_kcal_per_mol": 1.97}